## Tautomeric equilibria, computed (isolated molecules, 298.15 K, ±0.6 kcal/mol)

| tautomer A | tautomer B | ΔH (A to B) (kcal/mol) | ΔG (A to B) (kcal/mol) |
| --- | --- | --- | --- |
| NC(=O)c1cccc2cc(F)[nH]c12 | N=C(O)C1C=CC=C2C=C(F)N=C21 | 46.6 | 46.7 |
| NC(=O)c1cccc2cc(F)[nH]c12 | N=C(O)c1cccc2cc(F)[nH]c12 | 14.1 | 14.4 |
| NC(=O)c1cccc2cc(F)[nH]c12 | NC(O)=c1cccc2c1=NC(F)=C2 | 22.6 | 23.3 |
| NC(=O)c1cccc2cc(F)[nH]c12 | NC(=O)C1C=CC=C2C=C(F)N=C21 | 33.4 | 33.2 |
| NCc1cc2cccc(C(=O)O)c2[nH]1 | NCC1=CC2=CC=CC(C(=O)O)C2=N1 | 39.5 | 39.3 |